**Conformers, calculated (isolated molecules, atoms numbered as in the SMILES, hydrogens last, machine-learned potential, ±0.1 kcal/mol)**

c1cc(SCC2CCC2)c(S[C@H]2C[C@H]3CC[C@@H]3[C@@H]3CCCC[C@@H]32)[nH]1

conformer,shape,relative energy (kcal/mol)
1,C2-C3-S4-C5 -64°; C3-S4-C5-C6 -96°; S4-C5-C6-C7 53°; C3-C10-S11-C12 68°; C10-S11-C12-C13 61°; S11 on C12 equatorial; C15 on C14 equatorial; C16 on C17 equatorial; C19 on C18 axial; C22 on C23 equatorial; C17 on C18 equatorial; C12 on C23 axial,0.00
2,C2-C3-S4-C5 -64°; C3-S4-C5-C6 -178°; S4-C5-C6-C7 72°; C3-C10-S11-C12 -87°; C10-S11-C12-C13 -45°,4.18
3,C2-C3-S4-C5 -92°; C3-S4-C5-C6 47°; S4-C5-C6-C7 170°; C3-C10-S11-C12 -72°; C10-S11-C12-C13 128°,5.13
4,C2-C3-S4-C5 -66°; C3-S4-C5-C6 -159°; S4-C5-C6-C7 -169°; C3-C10-S11-C12 -89°; C10-S11-C12-C13 -53°,5.16
5,C2-C3-S4-C5 -25°; C3-S4-C5-C6 -81°; S4-C5-C6-C7 -51°; C3-C10-S11-C12 -97°; C10-S11-C12-C13 66°,5.74

NCc1cccc(C(=O)CF)c1

conformer,shape,relative energy (kcal/mol)
1,H13-N1-C2-C3 -174°; N1-C2-C3-C4 -144°; C6-C7-C8-O9 1°; C7-C8-C10-F11 179°,0.00
2,H13-N1-C2-C3 -176°; N1-C2-C3-C4 44°; C6-C7-C8-O9 167°; C7-C8-C10-F11 -46°,0.01
3,H13-N1-C2-C3 -68°; N1-C2-C3-C4 -42°; C6-C7-C8-O9 180°; C7-C8-C10-F11 180°,0.21
4,H13-N1-C2-C3 -57°; N1-C2-C3-C4 94°; C6-C7-C8-O9 14°; C7-C8-C10-F11 41°,0.35
5,H13-N1-C2-C3 58°; N1-C2-C3-C4 -90°; C6-C7-C8-O9 164°; C7-C8-C10-F11 -41°,0.39

Fc1cc2cnccc2cc1/N=C/c1cnnc2c1COCC2

conformer,shape,relative energy (kcal/mol)
1,C10-C11-N12-C13 -49°; N12-C13-C14-C15 173°,0.00
2,C10-C11-N12-C13 48°; N12-C13-C14-C15 -174°,0.03
3,C10-C11-N12-C13 134°; N12-C13-C14-C15 170°,0.47
4,C10-C11-N12-C13 96°; N12-C13-C14-C15 -174°,1.35
5,C10-C11-N12-C13 137°; N12-C13-C14-C15 -4°,1.80

N#CCOCO

conformer,shape,relative energy (kcal/mol)
1,C2-C3-O4-C5 -70°; C3-O4-C5-O6 -65°; O4-C5-O6-H11 -69°,0.00
2,C2-C3-O4-C5 89°; C3-O4-C5-O6 -58°; O4-C5-O6-H11 -64°,1.03
3,C2-C3-O4-C5 -178°; C3-O4-C5-O6 -65°; O4-C5-O6-H11 -69°,1.23
4,C2-C3-O4-C5 57°; C3-O4-C5-O6 57°; O4-C5-O6-H11 -104°,1.63
5,C2-C3-O4-C5 68°; C3-O4-C5-O6 179°; O4-C5-O6-H11 67°,3.07

O=C(N[C@H]1CC[C@H]2CCN[C@]23CCN[C@@H]13)c1ccnnc1

conformer,shape,relative energy (kcal/mol)
1,O1-C2-N3-C4 1°; C2-N3-C4-C5 90°; O1-C2-C16-C17 3°; N3 on C4 axial; C8 on C7 equatorial; N10 on C11 axial; C12 on C11 equatorial; N14 on C15 equatorial; hydrogen bond N3-H···N10 1.98 Å,0.00
2,O1-C2-N3-C4 5°; C2-N3-C4-C5 82°; O1-C2-C16-C17 6°; N3 on C4 axial; C8 on C7 equatorial; N10 on C11 axial; C12 on C11 equatorial; N14 on C15 equatorial; hydrogen bond N3-H···N10 1.96 Å,0.43
3,O1-C2-N3-C4 2°; C2-N3-C4-C5 82°; O1-C2-C16-C17 160°; N3 on C4 axial; C8 on C7 equatorial; N10 on C11 axial; C12 on C11 equatorial; N14 on C15 equatorial; hydrogen bond N3-H···N10 2.00 Å,0.90
4,O1-C2-N3-C4 -16°; C2-N3-C4-C5 145°; O1-C2-C16-C17 -161°; N3 on C4 axial; C8 on C7 equatorial; N10 on C11 axial; C12 on C11 equatorial; N14 on C15 equatorial; hydrogen bond N3-H···N10 2.01 Å,1.12
5,O1-C2-N3-C4 -13°; C2-N3-C4-C5 157°; O1-C2-C16-C17 17°; hydrogen bond N3-H···N10 2.26 Å,2.04

O=C(N[C@H]1CC[C@@H]2CCN[C@]23CCN[C@H]13)c1ccnnc1

conformer,shape,relative energy (kcal/mol)
1,O1-C2-N3-C4 -10°; C2-N3-C4-C5 75°; O1-C2-C16-C17 19°; N3 on C4 equatorial; C8 on C7 equatorial; N10 on C11 equatorial; C12 on C11 axial; N14 on C15 equatorial,0.00
2,O1-C2-N3-C4 2°; C2-N3-C4-C5 136°; O1-C2-C16-C17 -17°; N3 on C4 equatorial; C8 on C7 equatorial; N10 on C11 equatorial; C12 on C11 axial; N14 on C15 equatorial,0.32
3,O1-C2-N3-C4 -9°; C2-N3-C4-C5 73°; O1-C2-C16-C17 -158°; N3 on C4 equatorial; C8 on C7 equatorial; N10 on C11 equatorial; C12 on C11 axial; N14 on C15 equatorial,0.54
4,O1-C2-N3-C4 149°; C2-N3-C4-C5 159°; O1-C2-C16-C17 -42°; N3 on C4 equatorial; C8 on C7 equatorial; N10 on C11 equatorial; C12 on C11 axial; N14 on C15 equatorial,1.54
5,O1-C2-N3-C4 2°; C2-N3-C4-C5 136°; O1-C2-C16-C17 -17°; N3 on C4 equatorial; C8 on C7 equatorial; N10 on C11 equatorial; C12 on C11 axial; N14 on C15 equatorial,1.94